**Isomers, computed (isolated molecules, 298.15 K, ±0.013 eV)**

**C9H18N2O2S**

| isomer | ΔH relative to the lowest isomer listed (eV) |
| --- | --- |
| NC1(S(N)(=O)=O)C[C@H]2CCCC[C@@H]2C1 | 0.000 |
| N[C@@]1(S(N)(=O)=O)C[C@@H]2CCCC[C@@H]2C1 | 0.033 |
| N[C@]1(S(N)(=O)=O)C[C@@H]2CCCC[C@@H]2C1 | 0.036 |

**C16H20N4O3S**

| isomer | ΔH relative to the lowest isomer listed (eV) |
| --- | --- |
| CCc1c(N(C)c2noc(C)n2)ccc(SC)c1/C=N/OC(C)=O | 0.000 |
| CCc1c(N(C)c2noc(C)n2)ccc(SC)c1/C=N\OC(C)=O | 0.012 |